Computed conformers (isolated molecules, atoms numbered as in the SMILES, hydrogens last, machine-learned potential, ±0.1 kcal/mol)

CC(C)OC(=O)CCc1ccccc1

conformer: shape, energy above the lowest (kcal/mol)
- 1: C1-C2-O4-C5 81°; C2-O4-C5-O6 2°; O4-C5-C7-C8 127°; C5-C7-C8-C9 -62°; C7-C8-C9-C10 96°, 0.00
- 2: C1-C2-O4-C5 156°; C2-O4-C5-O6 0°; O4-C5-C7-C8 138°; C5-C7-C8-C9 -67°; C7-C8-C9-C10 -83°, 0.32
- 3: C1-C2-O4-C5 -157°; C2-O4-C5-O6 0°; O4-C5-C7-C8 -151°; C5-C7-C8-C9 70°; C7-C8-C9-C10 -93°, 0.34
- 4: C1-C2-O4-C5 157°; C2-O4-C5-O6 -1°; O4-C5-C7-C8 179°; C5-C7-C8-C9 180°; C7-C8-C9-C10 89°, 0.87

CCc1ccc([Si](C)(C)C)o1

- 1: C1-C2-C3-C4 1°; C5-C6-Si7-C8 124°, 0.00
- 2: C1-C2-C3-C4 117°; C5-C6-Si7-C8 119°, 0.01

C[Si](C)(C)[C@@H](CO)CC=O

- 1: C1-Si2-C5-C6 51°; Si2-C5-C6-O7 173°; C5-C6-O7-H23 44°; Si2-C5-C8-C9 151°; C5-C8-C9-O10 -2°; hydrogen bond O7-H···O10 2.18 Å, 0.00
- 2: C1-Si2-C5-C6 59°; Si2-C5-C6-O7 75°; C5-C6-O7-H23 80°; Si2-C5-C8-C9 -177°; C5-C8-C9-O10 90°; hydrogen bond O7-H···O10 2.19 Å, 0.96
- 3: C1-Si2-C5-C6 91°; Si2-C5-C6-O7 -171°; C5-C6-O7-H23 -175°; Si2-C5-C8-C9 -62°; C5-C8-C9-O10 8°, 1.09
- 4: C1-Si2-C5-C6 68°; Si2-C5-C6-O7 -175°; C5-C6-O7-H23 62°; Si2-C5-C8-C9 84°; C5-C8-C9-O10 8°, 1.22
- 5: C1-Si2-C5-C6 -60°; Si2-C5-C6-O7 -170°; C5-C6-O7-H23 -162°; Si2-C5-C8-C9 172°; C5-C8-C9-O10 138°, 1.68

COC(=O)[C@@]1(Oc2c[nH]cn2)CC[C@@H]2NC[C@@H]2C1

- 1: C1-O2-C3-O4 6°; O2-C3-C5-O6 33°; C3-C5-O6-C7 62°; C5-O6-C7-C8 164°, 0.00
- 2: C1-O2-C3-O4 -6°; O2-C3-C5-O6 -34°; C3-C5-O6-C7 -63°; C5-O6-C7-C8 -165°, 0.38
- 3: C1-O2-C3-O4 6°; O2-C3-C5-O6 31°; C3-C5-O6-C7 59°; C5-O6-C7-C8 171°, 0.74
- 4: C1-O2-C3-O4 -7°; O2-C3-C5-O6 -31°; C3-C5-O6-C7 -58°; C5-O6-C7-C8 -171°, 1.61

COC(=O)[C@@]1(Oc2c[nH]cn2)CC[C@@H]2NC[C@H]2C1

- 1: C1-O2-C3-O4 -7°; O2-C3-C5-O6 -33°; C3-C5-O6-C7 -62°; C5-O6-C7-C8 -162°; C3 on C5 equatorial; O6 on C5 axial; N15 on C14 equatorial; C16 on C17 equatorial, 0.00
- 2: C1-O2-C3-O4 7°; O2-C3-C5-O6 34°; C3-C5-O6-C7 62°; C5-O6-C7-C8 160°; C3 on C5 equatorial; O6 on C5 axial; N15 on C14 equatorial; C16 on C17 equatorial, 0.16
- 3: C1-O2-C3-O4 3°; O2-C3-C5-O6 148°; C3-C5-O6-C7 -58°; C5-O6-C7-C8 -175°; C3 on C5 equatorial; O6 on C5 axial; N15 on C14 equatorial; C16 on C17 equatorial, 1.00
- 4: C1-O2-C3-O4 -3°; O2-C3-C5-O6 -150°; C3-C5-O6-C7 56°; C5-O6-C7-C8 -180°; C3 on C5 equatorial; O6 on C5 axial; N15 on C14 equatorial; C16 on C17 equatorial, 1.28
- 5: C1-O2-C3-O4 -3°; O2-C3-C5-O6 -45°; C3-C5-O6-C7 -56°; C5-O6-C7-C8 5°; C3 on C5 equatorial; O6 on C5 axial; N15 on C14 equatorial; C16 on C17 equatorial, 2.62

COC(=O)[C@@]1(Oc2c[nH]cn2)CC[C@H]2NC[C@@H]2C1

- 1: C1-O2-C3-O4 7°; O2-C3-C5-O6 38°; C3-C5-O6-C7 58°; C5-O6-C7-C8 165°; C3 on C5 axial; O6 on C5 equatorial; N15 on C14 equatorial; C16 on C17 equatorial, 0.00
- 2: C1-O2-C3-O4 -6°; O2-C3-C5-O6 -38°; C3-C5-O6-C7 -57°; C5-O6-C7-C8 -169°; C3 on C5 axial; O6 on C5 equatorial; N15 on C14 equatorial; C16 on C17 equatorial, 0.44
- 3: C1-O2-C3-O4 -2°; O2-C3-C5-O6 -61°; C3-C5-O6-C7 -52°; C5-O6-C7-C8 104°; C3 on C5 axial; O6 on C5 equatorial; N15 on C14 equatorial; C16 on C17 equatorial, 1.90
- 4: C1-O2-C3-O4 -6°; O2-C3-C5-O6 -30°; C3-C5-O6-C7 -61°; C5-O6-C7-C8 -168°, 2.11
- 5: C1-O2-C3-O4 6°; O2-C3-C5-O6 34°; C3-C5-O6-C7 64°; C5-O6-C7-C8 160°, 2.43